A distorted molecule, calculated positions (nm) and forces (kJ/mol/nm, ±9). Atoms in the order of the SMILES, hydrogens last

# C/N=C(/CCO)C(F)(F)F

Energy above the relaxed shape: 26.6 kJ/mol

atom x y z Fx Fy Fz
C1 -0.0831 0.1910 0.1031 -1652 56 -1475
N2 -0.0615 0.0542 0.0587 -721 -617 618
C3 0.0270 0.0149 -0.0221 275 1522 381
C4 0.0451 -0.1270 -0.0612 -700 -251 -1301
C5 -0.0697 -0.2168 -0.0101 1997 -163 654
O6 -0.0672 -0.2231 0.1328 -108 -712 -860
C7 0.1236 0.1176 -0.0817 1298 -860 -1752
F8 0.0632 0.2023 -0.1669 -61 -175 410
F9 0.1931 0.1884 0.0051 -306 246 581
F10 0.2188 0.0522 -0.1562 -622 292 310
H11 -0.0465 0.1987 0.2030 41 152 674
H12 -0.0361 0.2656 0.0389 0 69 201
H13 -0.1971 0.2088 0.0987 1787 -239 329
H14 0.0495 -0.1272 -0.1741 -50 -237 998
H15 0.1419 -0.1610 -0.0266 178 -198 114
H16 -0.0506 -0.3183 -0.0453 -182 98 26
H17 -0.1614 -0.1807 -0.0496 -979 267 -168
H18 -0.0878 -0.1350 0.1610 -196 749 260